## Calculated tautomeric equilibria (isolated molecules, 298.15 K, machine-learned potential, ±0.03 eV)

tautomer A: tautomer B, ΔH (A to B) (eV), ΔG (A to B) (eV), B at equilibrium (%)
O=CCN1CCC(NO)C1OC(F)(F)F: OC=CN1CCC(NO)C1OC(F)(F)F, 0.363, 0.310, <1